Calculated isomers (isolated molecules, 298.15 K):

C12H15NO2S (±1.1 kJ/mol)

isomer: enthalpy above the lowest of these (kJ/mol)
C=C(CO/C=C/[S@@](C)=O)c1ccc(N)cc1: 0
C=C(CO/C=C\[S@@](C)=O)c1ccc(N)cc1: 5

C13H19NSi (±3 kJ/mol)

Cc1cc2cc[nH]c2c(C)c1[Si](C)(C)C: 0
C[Si](C)(C)[C@@H]1CCC=C1c1ccncc1: 52
C[Si](C)(C)C1=CCC[C@@H]1c1ccncc1: 54
C[Si](C)(C)C=C=CCc1ccc(N)cc1: 130
C[Si](C)(C)C1=C[C@@H](c2ccc(N)cc2)C1: 132
C[Si](C)(C)/C=C/[C@@H]1C[C@H]1c1ccncc1: 146
C[Si](C)(C)/C(=C/c1ccncc1)C1CC1: 158
C=C[C@@H]([SiH3])C[C@H](C=C)c1ccc(N)cc1: 239

C16H11FS (±3 kJ/mol)

Fc1ccc(-c2ccc(-c3ccccc3)s2)cc1: 0
Fc1ccc(-c2ccc(-c3cccs3)cc2)cc1: 1